Conformers (computed, gas phase, atoms numbered as in the SMILES, hydrogens last, ±0.1 kcal/mol):

CP(C)[C@]1(/C=N/c2c[nH]nn2)CC[C@@H](O[C@@H](F)C(F)(F)F)C[C@@H]1N:

conformer: shape, energy above the lowest (kcal/mol)
1: C1-P2-C4-C5 -32°; P2-C4-C5-N6 112°; C5-N6-C7-C8 -164°; C13-C14-O15-C16 -155°; C14-O15-C16-F17 81°; P2 on C4 axial; C5 on C4 equatorial; O15 on C14 axial; N24 on C23 equatorial; hydrogen bond N24-H···N6 2.26 Å, 0.00
2: C1-P2-C4-C5 41°; P2-C4-C5-N6 96°; C5-N6-C7-C8 -159°; C13-C14-O15-C16 -148°; C14-O15-C16-F17 81°; P2 on C4 equatorial; C5 on C4 axial; O15 on C14 equatorial; N24 on C23 axial, 0.47
3: C1-P2-C4-C5 -27°; P2-C4-C5-N6 -97°; C5-N6-C7-C8 160°; C13-C14-O15-C16 -71°; C14-O15-C16-F17 90°; P2 on C4 axial; C5 on C4 equatorial; O15 on C14 axial; N24 on C23 equatorial, 1.42
4: C1-P2-C4-C5 38°; P2-C4-C5-N6 -102°; C5-N6-C7-C8 168°; C13-C14-O15-C16 -155°; C14-O15-C16-F17 79°; P2 on C4 equatorial; C5 on C4 axial; O15 on C14 equatorial; N24 on C23 axial, 2.20
5: C1-P2-C4-C5 151°; P2-C4-C5-N6 -110°; C5-N6-C7-C8 -180°; C13-C14-O15-C16 -71°; C14-O15-C16-F17 88°; P2 on C4 equatorial; C5 on C4 axial; O15 on C14 equatorial; N24 on C23 axial, 4.10

C[P@](C[N+](=O)[O-])[C@H]1C[C@@H]2CCNC[C@]2(O)C1:

1: C1-P2-C3-N4 -53°; P2-C3-N4-O5 87°; C1-P2-C7-C8 173°; C13-C14-O15-H33 45°, 0.00
2: C1-P2-C3-N4 82°; P2-C3-N4-O5 -82°; C1-P2-C7-C8 169°; C13-C14-O15-H33 -160°; C8 on C9 equatorial; O15 on C14 equatorial; C16 on C14 axial, 0.57
3: C1-P2-C3-N4 87°; P2-C3-N4-O5 99°; C1-P2-C7-C8 -73°; C13-C14-O15-H33 63°; C8 on C9 equatorial; O15 on C14 equatorial; C16 on C14 axial, 1.03
4: C1-P2-C3-N4 -176°; P2-C3-N4-O5 -68°; C1-P2-C7-C8 171°; C13-C14-O15-H33 -166°; C8 on C9 equatorial; O15 on C14 equatorial; C16 on C14 axial, 1.20
5: C1-P2-C3-N4 -53°; P2-C3-N4-O5 -89°; C1-P2-C7-C8 173°; C13-C14-O15-H33 -64°, 2.33

C[P@](C[N+](=O)[O-])[C@H]1C[C@@H]2CCNC[C@@]2(O)C1:

1: C1-P2-C3-N4 -54°; P2-C3-N4-O5 87°; C1-P2-C7-C8 175°; C13-C14-O15-H33 -37°; C8 on C9 equatorial; O15 on C14 axial; C16 on C14 equatorial; hydrogen bond O15-H···N12 2.17 Å, 0.00
2: C1-P2-C3-N4 -57°; P2-C3-N4-O5 -99°; C1-P2-C7-C8 41°; C13-C14-O15-H33 -36°; C8 on C9 equatorial; O15 on C14 axial; C16 on C14 equatorial; hydrogen bond O15-H···N12 2.16 Å, 1.47
3: C1-P2-C3-N4 86°; P2-C3-N4-O5 -78°; C1-P2-C7-C8 176°; C13-C14-O15-H33 -36°; C8 on C9 equatorial; O15 on C14 axial; C16 on C14 equatorial; hydrogen bond O15-H···N12 2.17 Å, 1.96
4: C1-P2-C3-N4 -56°; P2-C3-N4-O5 75°; C1-P2-C7-C8 -73°; C13-C14-O15-H33 -36°; C8 on C9 equatorial; O15 on C14 axial; C16 on C14 equatorial; hydrogen bond O15-H···N12 2.16 Å, 2.06
5: C1-P2-C3-N4 -172°; P2-C3-N4-O5 -71°; C1-P2-C7-C8 178°; C13-C14-O15-H33 -37°; C8 on C9 equatorial; O15 on C14 axial; C16 on C14 equatorial; hydrogen bond O15-H···N12 2.17 Å, 2.64